Calculated positions (Å), relaxed molecules. Atoms in the order of the SMILES, hydrogens last

**C=C(/C=C/OC)OC(F)(F)F**

{"atoms": ["C", "C", "C", "C", "O", "C", "O", "C", "F", "F", "F", "H", "H", "H", "H", "H", "H", "H"],
 "positions": [[0.154, 1.121, 1.877], [-0.136, 0.71, 0.64], [0.327, -0.545, 0.072], [0.022, -0.938, -1.173], [0.405, -2.079, -1.775], [1.22, -2.947, -1.006], [-0.914, 1.414, -0.274], [-1.427, 2.618, 0.041], [-2.102, 3.041, -1.013], [-0.492, 3.521, 0.326], [-2.264, 2.569, 1.077], [-0.189, 2.05, 2.296], [0.77, 0.479, 2.486], [0.938, -1.148, 0.726], [-0.59, -0.338, -1.828], [1.433, -3.802, -1.638], [2.151, -2.453, -0.724], [0.694, -3.273, -0.107]]}

Bonds of each atom but hydrogen, with their lengths:
C1: C2 1.335, H12 1.075, H13 1.078
C2: C1 1.335, C3 1.453, O7 1.392
C3: C2 1.453, C4 1.341, H14 1.079
C4: C3 1.341, O5 1.346, H15 1.079
O5: C4 1.346, C6 1.417
C6: O5 1.417, H16 1.084, H17 1.091, H18 1.091
O7: C2 1.392, C8 1.346
C8: O7 1.346, F9 1.321, F10 1.331, F11 1.333
F9: C8 1.321
F10: C8 1.331
F11: C8 1.333

**CN(/C=C\Br)CB(O)O**

{"atoms": ["C", "N", "C", "C", "Br", "C", "B", "O", "O", "H", "H", "H", "H", "H", "H", "H", "H", "H"],
 "positions": [[0.818, 1.242, 1.106], [-0.163, 0.506, 0.325], [-1.479, 0.763, 0.718], [-2.588, 0.453, 0.043], [-2.577, -0.366, -1.651], [0.224, -0.91, 0.182], [1.227, -1.101, -1.026], [1.966, -2.239, -1.108], [1.333, -0.141, -1.982], [1.8, 1.12, 0.652], [0.872, 0.884, 2.143], [0.573, 2.301, 1.109], [-1.616, 1.304, 1.651], [-3.571, 0.673, 0.42], [0.634, -1.289, 1.127], [-0.666, -1.504, -0.024], [2.497, -2.264, -1.908], [0.714, 0.569, -1.775]]}

Bonds of each atom but hydrogen, with their lengths:
C1: N2 1.454, H10 1.089, H11 1.098, H12 1.087
N2: C1 1.454, C3 1.397, C6 1.475
C3: N2 1.397, C4 1.335, H13 1.087
C4: C3 1.335, Br5 1.882, H14 1.076
Br5: C4 1.882
C6: N2 1.475, B7 1.582, H15 1.098, H16 1.090
B7: C6 1.582, O8 1.359, O9 1.359
O8: B7 1.359, H17 0.961
O9: B7 1.359, H18 0.964

**OC[SiH2]OCc1ccccc1**

{"atoms": ["O", "C", "Si", "O", "C", "C", "C", "C", "C", "C", "C", "H", "H", "H", "H", "H", "H", "H", "H", "H", "H", "H", "H"],
 "positions": [[-0.868, -2.112, -0.482], [0.454, -2.315, 0.023], [0.619, -1.921, 1.852], [0.125, -0.393, 2.207], [0.731, 0.751, 1.623], [0.127, 1.065, 0.28], [-1.258, 1.207, 0.163], [-1.837, 1.461, -1.073], [-1.036, 1.583, -2.207], [0.341, 1.449, -2.097], [0.92, 1.189, -0.857], [-1.066, -1.172, -0.417], [0.677, -3.375, -0.122], [1.192, -1.766, -0.573], [-0.234, -2.801, 2.663], [2.048, -2.081, 2.215], [1.812, 0.611, 1.52], [0.568, 1.578, 2.314], [-1.877, 1.1, 1.045], [-2.91, 1.562, -1.156], [-1.488, 1.775, -3.17], [0.966, 1.535, -2.975], [1.993, 1.07, -0.776]]}

Bonds of each atom but hydrogen, with their lengths:
O1: C2 1.430, H12 0.963
C2: O1 1.430, Si3 1.878, H13 1.093, H14 1.096
Si3: C2 1.878, O4 1.645, H15 1.470, H16 1.483
O4: Si3 1.645, C5 1.420
C5: O4 1.420, C6 1.506, H17 1.095, H18 1.090
C6: C5 1.506, C7 1.397, C11 1.392
C7: C6 1.397, C8 1.388, H19 1.083
C8: C7 1.388, C9 1.394, H20 1.081
C9: C8 1.394, C10 1.388, H21 1.081
C10: C9 1.388, C11 1.393, H22 1.081
C11: C6 1.392, C10 1.393, H23 1.083